Computed conformers (isolated molecules, atoms numbered as in the SMILES, hydrogens last, from a machine-learned potential, ±0.1 kcal/mol)

NN[C@@]1(B(O)O)[C@@H](CO)CN[C@H]1C(=O)O

conformer  shape                                                                                                                                                          ΔE (kcal/mol)
1          H16-N1-N2-C3 -139°; N1-N2-C3-B4 49°; N2-C3-B4-O5 146°; C3-B4-O5-H19 176°; C3-B4-O6-H20 -1°                                                                     0.00
2          H16-N1-N2-C3 -69°; N1-N2-C3-B4 -170°; N2-C3-B4-O5 -166°; C3-B4-O5-H19 -178°; C3-B4-O6-H20 6°; hydrogen bond N2-H···O14 2.20 Å                                  3.22
3          H16-N1-N2-C3 153°; N1-N2-C3-B4 -178°; N2-C3-B4-O5 20°; C3-B4-O5-H19 -1°; C3-B4-O6-H20 -178°                                                                    5.53
4          H16-N1-N2-C3 98°; N1-N2-C3-B4 53°; N2-C3-B4-O5 -156°; C3-B4-O5-H19 -178°; C3-B4-O6-H20 176°; hydrogen bond O9-H···O6 2.09 Å; hydrogen bond O15-H···N11 1.91 Å  5.68
5          H16-N1-N2-C3 116°; N1-N2-C3-B4 60°; N2-C3-B4-O5 3°; C3-B4-O5-H19 173°; C3-B4-O6-H20 179°                                                                       8.58

NN[C@@]1(B(O)O)[C@H](CO)CN[C@@H]1C(=O)O

conformer  shape                                                                                                                                                                                          ΔE (kcal/mol)
1          H16-N1-N2-C3 136°; N1-N2-C3-B4 -52°; N2-C3-B4-O5 39°; C3-B4-O5-H19 -3°; C3-B4-O6-H20 176°; hydrogen bond N2-H···O14 2.28 Å; hydrogen bond N11-H···O6 2.22 Å; hydrogen bond O15-H···N11 2.10 Å  0.00
2          H16-N1-N2-C3 97°; N1-N2-C3-B4 175°; N2-C3-B4-O5 160°; C3-B4-O5-H19 174°; C3-B4-O6-H20 2°; hydrogen bond N11-H···O14 2.25 Å                                                                     1.87
3          H16-N1-N2-C3 85°; N1-N2-C3-B4 64°; N2-C3-B4-O5 -151°; C3-B4-O5-H19 18°; C3-B4-O6-H20 -10°; hydrogen bond O5-H···O14 1.97 Å                                                                     3.62
4          H16-N1-N2-C3 -154°; N1-N2-C3-B4 -55°; N2-C3-B4-O5 169°; C3-B4-O5-H19 176°; C3-B4-O6-H20 -173°; hydrogen bond O15-H···N11 1.91 Å                                                                4.78
5          H16-N1-N2-C3 85°; N1-N2-C3-B4 -65°; N2-C3-B4-O5 172°; C3-B4-O5-H19 175°; C3-B4-O6-H20 -176°                                                                                                    8.56

NN[C@@]1(B(O)O)[C@H](CO)CN[C@H]1C(=O)O

conformer  shape                                                                                                                          ΔE (kcal/mol)
1          H16-N1-N2-C3 -153°; N1-N2-C3-B4 65°; N2-C3-B4-O5 -160°; C3-B4-O5-H19 -1°; C3-B4-O6-H20 -8°; hydrogen bond O5-H···N11 1.95 Å    0.00
2          H16-N1-N2-C3 -101°; N1-N2-C3-B4 -82°; N2-C3-B4-O5 176°; C3-B4-O5-H19 176°; C3-B4-O6-H20 -2°; hydrogen bond O15-H···N11 1.94 Å  1.91
3          H16-N1-N2-C3 -139°; N1-N2-C3-B4 49°; N2-C3-B4-O5 66°; C3-B4-O5-H19 -176°; C3-B4-O6-H20 9°                                      2.56
4          H16-N1-N2-C3 -155°; N1-N2-C3-B4 58°; N2-C3-B4-O5 -147°; C3-B4-O5-H19 -179°; C3-B4-O6-H20 -10°                                  3.70
5          H16-N1-N2-C3 80°; N1-N2-C3-B4 -69°; N2-C3-B4-O5 -162°; C3-B4-O5-H19 177°; C3-B4-O6-H20 -177°                                   7.29

NN[C@@]1(B(O)O)NC[C@@H](S)[C@H]1C(F)(F)F

conformer  shape                                                                                                                       ΔE (kcal/mol)
1          H16-N1-N2-C3 88°; N1-N2-C3-B4 -78°; N2-C3-B4-O5 -20°; C3-B4-O5-H19 -2°; C3-B4-O6-H20 178°; hydrogen bond N1-H···N7 2.22 Å   0.00
2          H16-N1-N2-C3 -29°; N1-N2-C3-B4 -75°; N2-C3-B4-O5 158°; C3-B4-O5-H19 178°; C3-B4-O6-H20 -2°; hydrogen bond N1-H···N7 2.22 Å  1.55
3          H16-N1-N2-C3 -66°; N1-N2-C3-B4 -65°; N2-C3-B4-O5 -16°; C3-B4-O5-H19 8°; C3-B4-O6-H20 179°                                   1.74
4          H16-N1-N2-C3 -58°; N1-N2-C3-B4 -50°; N2-C3-B4-O5 11°; C3-B4-O5-H19 10°; C3-B4-O6-H20 -178°                                  1.90

NN[C@@]1(B(O)O)NC[C@H](S)[C@H]1C(F)(F)F

conformer  shape                                                                                         ΔE (kcal/mol)
1          H16-N1-N2-C3 -71°; N1-N2-C3-B4 -60°; N2-C3-B4-O5 -39°; C3-B4-O5-H19 12°; C3-B4-O6-H20 177°    0.00
2          H16-N1-N2-C3 -70°; N1-N2-C3-B4 -58°; N2-C3-B4-O5 171°; C3-B4-O5-H19 179°; C3-B4-O6-H20 -177°  6.56

NN[C@@]1(B(O)O)NCS[C@H]1N(C(=O)CC(=O)O)C(F)(F)F

conformer  shape                                                                                                                                                          ΔE (kcal/mol)
1          H22-N1-N2-C3 47°; N1-N2-C3-B4 -61°; N2-C3-B4-O5 -1°; C3-B4-O5-H25 -175°; C3-B4-O6-H26 5°; hydrogen bond N1-H···O5 2.28 Å                                       0.00
2          H22-N1-N2-C3 -33°; N1-N2-C3-B4 -61°; N2-C3-B4-O5 152°; C3-B4-O5-H25 177°; C3-B4-O6-H26 -175°; hydrogen bond N2-H···O13 2.08 Å; hydrogen bond N7-H···O5 2.24 Å  1.46
3          H22-N1-N2-C3 151°; N1-N2-C3-B4 49°; N2-C3-B4-O5 15°; C3-B4-O5-H25 176°; C3-B4-O6-H26 -177°; hydrogen bond O17-H···O13 1.88 Å                                   3.50
4          H22-N1-N2-C3 -148°; N1-N2-C3-B4 -62°; N2-C3-B4-O5 -65°; C3-B4-O5-H25 -5°; C3-B4-O6-H26 0°; hydrogen bond O5-H···O13 2.13 Å                                     5.52
5          H22-N1-N2-C3 103°; N1-N2-C3-B4 -46°; N2-C3-B4-O5 -56°; C3-B4-O5-H25 -179°; C3-B4-O6-H26 -178°; hydrogen bond N2-H···O13 2.23 Å                                 5.99